Calculated electron affinities of radicals (isolated molecules, 298.15 K, ±2 kJ/mol)

radical: anion; electron affinity (kJ/mol)
[CH2]C(=O)NN1CC(C2CC2)CC1=O: [CH2-]C(=O)NN1CC(C2CC2)CC1=O; 194
CC(=O)NN1CC(C2CC2)[CH]C1=O: CC(=O)NN1CC(C2CC2)[CH-]C1=O; 203
CC(=O)[N]N1CC(C2CC2)CC1=O: CC(=O)[N-]N1CC(C2CC2)CC1=O; 255